Computed positions (Å), relaxed molecules. Atoms in the order of the SMILES, hydrogens last

C#C/C(C)=C\C

atom  x (Å)   y (Å)   z (Å)
C1    -1.461  -0.505  2.023
C2    -0.883  -0.102  1.041
C3    -0.242  0.428   -0.125
C4    -0.816  1.706   -0.669
C5    0.806   -0.192  -0.689
C6    1.429   -1.460  -0.209
H7    -1.960  -0.872  2.885
H8    -0.765  2.499   0.076
H9    -1.866  1.574   -0.931
H10   -0.271  2.023   -1.556
H11   1.238   0.267   -1.570
H12   1.388   -2.225  -0.987
H13   0.923   -1.839  0.676
H14   2.481   -1.304  0.031

C=C=Cc1ccc(C)cc1

atom  x (Å)   y (Å)   z (Å)
C1    3.065   2.021   2.122
C2    1.848   1.551   2.070
C3    0.627   1.074   2.009
C4    0.050   0.380   0.849
C5    0.773   0.169   -0.328
C6    0.195   -0.489  -1.402
C7    -1.118  -0.961  -1.343
C8    -1.723  -1.706  -2.498
C9    -1.837  -0.746  -0.170
C10   -1.264  -0.086  0.910
H11   3.288   3.033   1.809
H12   3.884   1.411   2.481
H13   -0.015  1.196   2.874
H14   1.792   0.528   -0.396
H15   0.772   -0.639  -2.307
H16   -2.803  -1.575  -2.527
H17   -1.520  -2.775  -2.420
H18   -1.312  -1.361  -3.446
H19   -2.860  -1.095  -0.100
H20   -1.842  0.072   1.812

Cc1ccc(C[C@H](N=O)[S@@](C)=O)cc1

atom  x (Å)   y (Å)   z (Å)
C1    -1.340  3.436   -2.655
C2    -1.112  2.370   -1.621
C3    -1.853  1.190   -1.631
C4    -1.661  0.214   -0.659
C5    -0.723  0.397   0.354
C6    -0.479  -0.670  1.386
C7    0.667   -1.591  0.973
N8    0.220   -2.463  -0.128
O9    0.884   -2.343  -1.133
S10   1.072   -2.663  2.413
C11   2.478   -3.477  1.654
O12   1.610   -1.725  3.425
C13   0.023   1.574   0.367
C14   -0.170  2.546   -0.607
H15   -1.716  3.008   -3.581
H16   -0.418  3.972   -2.875
H17   -2.072  4.165   -2.304
H18   -2.587  1.030   -2.410
H19   -2.245  -0.697  -0.690
H20   -1.373  -1.275  1.538
H21   -0.203  -0.226  2.343
H22   1.572   -1.044  0.701
H23   2.139   -4.088  0.819
H24   2.919   -4.107  2.422
H25   3.192   -2.722  1.328
H26   0.757   1.731   1.146
H27   0.419   3.453   -0.580

C=C(C)[C@H]1O[C@@H]1[S@@](C)=O

atom  x (Å)   y (Å)   z (Å)
C1    1.862   -1.685  -0.735
C2    0.751   -1.117  -1.203
C3    0.495   -0.827  -2.650
C4    -0.346  -0.712  -0.289
O5    -0.127  -0.846  1.122
C6    -0.213  0.460   0.581
S7    -1.691  1.366   1.053
C8    -1.162  1.634   2.746
O9    -1.614  2.670   0.354
H10   1.984   -1.877  0.321
H11   2.660   -1.968  -1.407
H12   0.316   0.237   -2.806
H13   1.343   -1.130  -3.261
H14   -0.390  -1.358  -3.002
H15   -1.354  -0.975  -0.596
H16   0.695   1.057   0.571
H17   -0.256  2.238   2.732
H18   -0.991  0.667   3.216
H19   -1.962  2.167   3.253

C[C@H](Cc1ccco1)OC(=O)CP(C)C

atom  x (Å)   y (Å)   z (Å)
C1    -0.079  -2.111  0.444
C2    -0.260  -0.611  0.463
C3    -1.172  -0.115  1.583
C4    -0.592  -0.339  2.931
C5    0.192   0.423   3.737
C6    0.469   -0.366  4.900
C7    -0.168  -1.546  4.711
O8    -0.820  -1.551  3.516
O9    -0.855  -0.264  -0.807
C10   -0.644  0.994   -1.239
O11   -0.030  1.824   -0.612
C12   -1.205  1.194   -2.609
P13   0.057   0.988   -3.965
C14   0.974   -0.487  -3.366
C15   1.260   2.292   -3.506
H16   0.563   -2.402  -0.385
H17   -1.043  -2.607  0.334
H18   0.375   -2.443  1.375
H19   0.700   -0.100  0.536
H20   -1.329  0.954   1.448
H21   -2.137  -0.619  1.506
H22   0.525   1.423   3.525
H23   1.056   -0.090  5.758
H24   -0.261  -2.439  5.300
H25   -2.011  0.488   -2.797
H26   -1.587  2.211   -2.693
H27   1.779   -0.694  -4.070
H28   0.312   -1.351  -3.341
H29   1.405   -0.340  -2.375
H30   2.143   2.170   -4.133
H31   1.549   2.245   -2.457
H32   0.835   3.273   -3.715

C/C(=C\[SiH3])C1CCC1

atom  x (Å)   y (Å)   z (Å)
C1    0.850   -0.078  1.799
C2    0.447   -0.350  0.379
C3    0.256   -1.584  -0.115
Si4   0.454   -3.179  0.811
C5    0.269   0.885   -0.447
C6    -0.788  1.932   0.000
C7    -1.043  2.224   -1.492
C8    -0.430  0.846   -1.822
H9    0.090   0.530   2.295
H10   0.988   -0.988  2.379
H11   1.782   0.490   1.829
H12   -0.042  -1.654  -1.158
H13   1.705   -3.212  1.598
H14   0.482   -4.291  -0.160
H15   -0.667  -3.414  1.748
H16   1.235   1.391   -0.542
H17   -0.464  2.750   0.640
H18   -1.644  1.432   0.456
H19   -2.067  2.411   -1.806
H20   -0.407  3.035   -1.846
H21   -1.200  0.076   -1.837
H22   0.191   0.752   -2.710